# Isomers (computed, isolated molecules, 298.15 K)

## C11H12O2 (±0.2 kcal/mol)

isomer                 ΔH relative to the lowest isomer listed (kcal/mol)
COC(=O)/C=C/Cc1ccccc1  0.0
COC(=O)/C=C\Cc1ccccc1  1.6

## C8H13FO (±0.2 kcal/mol)

isomer            ΔH relative to the lowest isomer listed (kcal/mol)
C=C(CC)CO/C=C/CF  0.0
C=C(CC)CO/C=C\CF  1.1

## C12H14N6O2 (±0.9 kcal/mol)

isomer                                   ΔH relative to the lowest isomer listed (kcal/mol)
CC(C)(C(=O)CNC(=O)c1ccncn1)c1ncn[nH]1    0.0
NCc1cc(NC(=O)Nc2cncnc2CO)ccn1            1.3
CCc1[nH]nnc1NC(=O)Nc1cncc(C(C)=O)c1      12.6
COc1nccnc1N(C)CC(=O)Nc1cccnn1            36.2
CN[C@@](C=O)(C(=O)c1ccccc1N)c1nnn(C)n1   47.4
CNc1ncc(C(=O)Nc2nnon2)c2c1CCCC2          51.9
CNc1nncc2c1C[C@@](O)(/N=C/c1ncno1)CC2    60.8
C#Cc1noc(Nc2ncn(C(=O)C[C@@H](C)CC)n2)n1  72.2
O/N=C\[C@@H]1CNC[C@H]1COc1ccnc2nncnc12   89.6

## C5H7NO6S (±0.2 kcal/mol)

isomer                              ΔH relative to the lowest isomer listed (kcal/mol)
CS(=O)(=O)/C=C/C(=O)OC[N+](=O)[O-]  0.0
CS(=O)(=O)/C=C\C(=O)OC[N+](=O)[O-]  3.3

## C5H6F2O2 (±0.19 kcal/mol)

isomer             ΔH relative to the lowest isomer listed (kcal/mol)
O=C(O)C/C=C/C(F)F  0.0
O=C(O)C/C=C\C(F)F  1.4

## C12H22N2OS2 (±0.3 kcal/mol)

isomer                                   ΔH relative to the lowest isomer listed (kcal/mol)
CSC[C@@H]1C[C@@H]1NC(=O)[C@H]1CCNCSCC1   0.0
CSC[C@@H]1C[C@H]1NC(=O)[C@H]1CCNCSCC1    0.6
CSC[C@@H]1C[C@H]1NC(=O)[C@@H]1CCNCSCC1   1.5
CSC[C@@H]1C[C@@H]1NC(=O)[C@@H]1CCNCSCC1  1.6

## C9H14NP (±0.5 kcal/mol)

isomer                   ΔH relative to the lowest isomer listed (kcal/mol)
CP(C)[C@@H](N)c1ccccc1   0.0
C[C@@H](c1ccncc1)P(C)C   0.2
CP(C)c1cccc(CN)c1        1.4
CP(C)c1ccc(CN)cc1        1.5
CCC[P@@H]c1ccc(N)cc1     1.6
Cc1ccc(C[P@@H]CN)cc1     5.8
NCC[P@@H]Cc1ccccc1       7.0
CC(C)C[P@@H]c1ccncc1     8.1
C=C(C)c1ccc(P(C)C)[nH]1  9.2
C=CCc1ccc(P(C)C)[nH]1    15.1
CN(C)C[P@@H]c1ccccc1     21.1
CP(C)c1ccc(C2CC2)[nH]1   21.4

## C12H19N5O3S2 (±0.3 kcal/mol)

isomer                                              ΔH relative to the lowest isomer listed (kcal/mol)
NN[C@@H]1CCN(C(=O)c2cnsn2)[C@@H](C[C@H]2OCCCS2)O1   0.0
NN[C@@H]1CCN(C(=O)c2cnsn2)[C@H](C[C@H]2OCCCS2)O1    2.1
NN[C@@H]1CCN(C(=O)c2cnsn2)[C@H](C[C@@H]2OCCCS2)O1   4.3
NN[C@@H]1CCN(C(=O)c2cnsn2)[C@@H](C[C@@H]2OCCCS2)O1  5.3